Calculated enthalpies of isomers (gas phase, 298.15 K):

**C6H13NO2 (±0.4 kcal/mol)**

isomer	ΔH relative to the lowest isomer listed (kcal/mol)
CO[C@@H](C)CCC(N)=O	0.0
COCC[C@@H](C)C(N)=O	1.3
CCCC[C@@H](C)[N+](=O)[O-]	58.4
CC[C@@H](C)CC[N+](=O)[O-]	61.0

**C5H8S (±0.16 kcal/mol)**

isomer	ΔH relative to the lowest isomer listed (kcal/mol)
C=C/C=C/CS	0.0
C=C/C=C\CS	1.4

**C13H17N5O5S (±1 kcal/mol)**

isomer	ΔH relative to the lowest isomer listed (kcal/mol)
CNc1noc(CNCS(=O)(=O)c2nc(C(C)=O)ccc2OC)n1	0.0
N[C@@H](C=O)[C@@H]1[C@H]2N(CS(N)(=O)=O)CC[C@@]12C(=O)Oc1ccnnc1	7.9
C#C[C@@H]([C@@H]1[C@H](C(=O)OC)N[C@@H]2OCC[C@]12S(C)(=O)=O)n1cnnn1	33.5

**C5H8O (±0.16 kcal/mol)**

isomer	ΔH relative to the lowest isomer listed (kcal/mol)
O/C=C\C1CC1	0.0
O/C=C/C1CC1	1.5

**C5H5N3O2 (±0.2 kcal/mol)**

isomer	ΔH relative to the lowest isomer listed (kcal/mol)
N#C[C@@H]1C(=O)NC(=O)[C@H]1N	0.0
N#C[C@@H]1C(=O)NC(=O)[C@@H]1N	1.1

**C8H10O2 (±0.5 kcal/mol)**

isomer	ΔH relative to the lowest isomer listed (kcal/mol)
CCCC(=O)c1ccco1	0.0
C=C[C@@H]1C[C@@H](C=C)C(=O)O1	7.3
C=CC(=C)/C=C/C(=O)OC	17.4
C=C(C)C=C=CCC(=O)O	18.1
C=C(C)c1ccc(OC)o1	18.8
CC#C[C@@H]1CC[C@H]1C(=O)O	24.8
C#CC(=O)CC(=O)C(C)C	33.1
CC#CC(=O)/C=C/[C@@H](C)O	39.3
C#CC[C@@H](O)C(=O)CC=C	43.9
C=CCCC#COC(C)=O	45.8
C#CCC[C@@H](C=O)[C@H]1CO1	62.1
C#C[C@@H](C=C)O/C=C/OC	83.8

**C6H9FO3 (±0.5 kcal/mol)**

isomer	ΔH relative to the lowest isomer listed (kcal/mol)
O=C(O)C[C@@H](O)/C=C/CF	0.0
O=C(O)C/C=C/[C@@H](O)CF	1.5
CC(=O)O[C@@H](O)/C=C/CF	2.5
O=C(O)CCO/C=C/CF	8.2
O=C(O)C/C=C/OCCF	9.5
O=C(CCO)C(=O)CCF	10.1
O=C(CF)C(=O)CCCO	13.7
COCCOC(=O)/C=C/F	22.4

**C7H10N2O2 (±0.2 kcal/mol)**

isomer	ΔH relative to the lowest isomer listed (kcal/mol)
NC(=O)/C=C(\C(N)=O)C1CC1	0.0
NC(=O)/C=C(/C(N)=O)C1CC1	1.0